Electron affinities of radicals, computed (isolated molecules, 298.15 K, ±0.7 kcal/mol)

{"radical": "[NH]C=CC=C[SiH3]", "anion": "[NH-]C=CC=C[SiH3]", "electron_affinity_kcal_per_mol": 43.9}
{"radical": "[CH2]C(=O)C1(CCN)CC(NO)(C(C)(C)C)C1C(N)=O", "anion": "[CH2-]C(=O)C1(CCN)CC(NO)(C(C)(C)C)C1C(N)=O", "electron_affinity_kcal_per_mol": 64.7}
{"radical": "CC(=O)C1(CC[NH])CC(NO)(C(C)(C)C)C1C(N)=O", "anion": "CC(=O)C1(CC[NH-])CC(NO)(C(C)(C)C)C1C(N)=O", "electron_affinity_kcal_per_mol": 33.9}
{"radical": "CC(=O)C1(CCN)CC(N[O])(C(C)(C)C)C1C(N)=O", "anion": "CC(=O)C1(CCN)CC(N[O-])(C(C)(C)C)C1C(N)=O", "electron_affinity_kcal_per_mol": 29.1}
{"radical": "CC(=O)C1(CCN)CC(NO)(C(C)(C)C)[C]1C(N)=O", "anion": "CC(=O)C1(CCN)CC(NO)(C(C)(C)C)[C-]1C(N)=O", "electron_affinity_kcal_per_mol": 51.2}
{"radical": "CC(=O)C1(CCN)CC(NO)(C(C)(C)C)C1C([NH])=O", "anion": "CC(=O)C1(CCN)CC(NO)(C(C)(C)C)C1C([NH-])=O", "electron_affinity_kcal_per_mol": 80.9}
{"radical": "[O]C(=O)c1ccc(OC(F)(F)F)c2[nH]nnc12", "anion": "O=C([O-])c1ccc(OC(F)(F)F)c2[nH]nnc12", "electron_affinity_kcal_per_mol": 88.7}
{"radical": "O=C(O)c1ccc(OC(F)(F)F)c2c1N=N[N]2", "anion": "O=C(O)c1ccc(OC(F)(F)F)c2[n-]nnc12", "electron_affinity_kcal_per_mol": 106.8}
{"radical": "C=CC(C)([O])OC", "anion": "C=CC(C)([O-])OC", "electron_affinity_kcal_per_mol": 59.3}